# Computed conformers (gas phase, atoms numbered as in the SMILES, hydrogens last, machine-learned potential, ±0.004 eV)

## O=C(O[C@@H]1OCN[C@@H]2CSC[C@@H]12)c1ccccc1

conformer: shape | ΔE (eV)
1: O1-C2-O3-C4 -5°; C2-O3-C4-O5 -81°; O1-C2-C13-C14 1° | 0.000
2: O1-C2-O3-C4 -4°; C2-O3-C4-O5 -145°; O1-C2-C13-C14 -2° | 0.011
3: O1-C2-O3-C4 -3°; C2-O3-C4-O5 -148°; O1-C2-C13-C14 -5° | 0.013
4: O1-C2-O3-C4 2°; C2-O3-C4-O5 64°; O1-C2-C13-C14 2° | 0.065

## O=C(O[C@@H]1OCN[C@H]2CSC[C@@H]12)c1ccccc1

1: O1-C2-O3-C4 -2°; C2-O3-C4-O5 -155°; O1-C2-C13-C14 177°; O3 on C4 axial; C9 on C8 equatorial; C11 on C12 axial | 0.000
2: O1-C2-O3-C4 -7°; C2-O3-C4-O5 -83°; O1-C2-C13-C14 180°; O3 on C4 axial; C9 on C8 equatorial; C11 on C12 axial | 0.009
3: O1-C2-O3-C4 -5°; C2-O3-C4-O5 -82°; O1-C2-C13-C14 179° | 0.270

## O=C(O[C@@H]1S[C@H]2CCCC[C@H]2S1)c1ccc2ccsc2c1

1: O1-C2-O3-C4 1°; C2-O3-C4-S5 -158°; O1-C2-C13-C14 -1°; S5 on C6 equatorial; S12 on C11 axial | 0.000
2: O1-C2-O3-C4 1°; C2-O3-C4-S5 -158°; O1-C2-C13-C14 178°; S5 on C6 equatorial; S12 on C11 axial | 0.005
3: O1-C2-O3-C4 1°; C2-O3-C4-S5 -160°; O1-C2-C13-C14 178°; S5 on C6 equatorial; S12 on C11 axial | 0.007

## O=C(O[C@H]1S[C@H]2CCCC[C@H]2S1)c1ccc2ccsc2c1

1: O1-C2-O3-C4 3°; C2-O3-C4-S5 78°; O1-C2-C13-C14 -1°; S5 on C6 equatorial; S12 on C11 axial | 0.000
2: O1-C2-O3-C4 -1°; C2-O3-C4-S5 167°; O1-C2-C13-C14 -179°; S5 on C6 equatorial; S12 on C11 axial | 0.001
3: O1-C2-O3-C4 2°; C2-O3-C4-S5 78°; O1-C2-C13-C14 180°; S5 on C6 equatorial; S12 on C11 axial | 0.006
4: O1-C2-O3-C4 2°; C2-O3-C4-S5 75°; O1-C2-C13-C14 1° | 0.211
5: O1-C2-O3-C4 2°; C2-O3-C4-S5 74°; O1-C2-C13-C14 179° | 0.217

## O=C(O[C@@H]1SC[C@@H]2CC[C@@H]21)C(=O)N1CCCN1

1: O1-C2-O3-C4 -1°; C2-O3-C4-S5 -147°; O1-C2-C11-O12 -95°; C2-C11-N13-C14 160° | 0.000
2: O1-C2-O3-C4 -2°; C2-O3-C4-S5 -147°; O1-C2-C11-O12 -75°; C2-C11-N13-C14 -158° | 0.014
3: O1-C2-O3-C4 -1°; C2-O3-C4-S5 -84°; O1-C2-C11-O12 99°; C2-C11-N13-C14 -164° | 0.019
4: O1-C2-O3-C4 -3°; C2-O3-C4-S5 -80°; O1-C2-C11-O12 109°; C2-C11-N13-C14 -168° | 0.023
5: O1-C2-O3-C4 -2°; C2-O3-C4-S5 -126°; O1-C2-C11-O12 98°; C2-C11-N13-C14 -163° | 0.029

## O=C(O[C@@H]1SC[C@H]2CC[C@H]21)C(=O)N1CCCN1

1: O1-C2-O3-C4 -1°; C2-O3-C4-S5 -159°; O1-C2-C11-O12 -95°; C2-C11-N13-C14 160° | 0.000
2: O1-C2-O3-C4 -3°; C2-O3-C4-S5 -79°; O1-C2-C11-O12 109°; C2-C11-N13-C14 -169° | 0.007
3: O1-C2-O3-C4 4°; C2-O3-C4-S5 -162°; O1-C2-C11-O12 92°; C2-C11-N13-C14 -160° | 0.020
4: O1-C2-O3-C4 3°; C2-O3-C4-S5 -162°; O1-C2-C11-O12 75°; C2-C11-N13-C14 156° | 0.026